Conformers (computed, isolated molecules, atoms numbered as in the SMILES, hydrogens last, ±0.4 kJ/mol)

CS(=O)(=O)C[C@H](CN)c1ccc(F)cc1:

conformer: shape, ΔE (kJ/mol)
1: C1-S2-C5-C6 -168°; S2-C5-C6-C7 -61°; C5-C6-C7-N8 -46°; C6-C7-N8-H24 -154°; C5-C6-C9-C10 -108°; hydrogen bond N8-H···O4 2.25 Å, 0.0
2: C1-S2-C5-C6 -82°; S2-C5-C6-C7 -167°; C5-C6-C7-N8 177°; C6-C7-N8-H24 -60°; C5-C6-C9-C10 -115°, 1.0
3: C1-S2-C5-C6 -79°; S2-C5-C6-C7 -167°; C5-C6-C7-N8 175°; C6-C7-N8-H24 -176°; C5-C6-C9-C10 60°, 2.0
4: C1-S2-C5-C6 -173°; S2-C5-C6-C7 -78°; C5-C6-C7-N8 -61°; C6-C7-N8-H24 159°; C5-C6-C9-C10 43°, 3.2
5: C1-S2-C5-C6 -55°; S2-C5-C6-C7 -59°; C5-C6-C7-N8 -45°; C6-C7-N8-H24 89°; C5-C6-C9-C10 67°; hydrogen bond N8-H···O3 2.24 Å, 5.0

C[S@](=O)[C@@H](CN)CB(O)O:

1: C1-S2-C4-C5 151°; S2-C4-C5-N6 49°; C4-C5-N6-H17 -80°; S2-C4-C7-B8 -54°; C4-C7-B8-O9 -31°; hydrogen bond O9-H···N6 1.77 Å, 0.0
2: C1-S2-C4-C5 57°; S2-C4-C5-N6 156°; C4-C5-N6-H17 74°; S2-C4-C7-B8 -85°; C4-C7-B8-O9 40°; hydrogen bond O9-H···O3 1.80 Å, 11.6
3: C1-S2-C4-C5 -51°; S2-C4-C5-N6 -55°; C4-C5-N6-H17 -57°; S2-C4-C7-B8 62°; C4-C7-B8-O9 50°, 28.1
4: C1-S2-C4-C5 160°; S2-C4-C5-N6 69°; C4-C5-N6-H17 83°; S2-C4-C7-B8 -175°; C4-C7-B8-O9 -83°, 37.6

C[S@](=O)[C@H](CN)CC(N)=O:

1: C1-S2-C4-C5 -155°; S2-C4-C5-N6 171°; C4-C5-N6-H17 77°; S2-C4-C7-C8 93°; C4-C7-C8-N9 -85°; hydrogen bond N6-H···O10 2.19 Å; hydrogen bond N9-H···O3 1.91 Å, 0.0
2: C1-S2-C4-C5 -94°; S2-C4-C5-N6 -176°; C4-C5-N6-H17 81°; S2-C4-C7-C8 70°; C4-C7-C8-N9 -91°; hydrogen bond N9-H···O3 2.15 Å, 0.5
3: C1-S2-C4-C5 -156°; S2-C4-C5-N6 174°; C4-C5-N6-H17 -56°; S2-C4-C7-C8 95°; C4-C7-C8-N9 -82°; hydrogen bond N6-H···O10 2.21 Å; hydrogen bond N9-H···O3 1.91 Å, 4.1
4: C1-S2-C4-C5 -103°; S2-C4-C5-N6 61°; C4-C5-N6-H17 80°; S2-C4-C7-C8 -98°; C4-C7-C8-N9 74°; hydrogen bond N9-H···O3 1.90 Å, 5.7
5: C1-S2-C4-C5 -155°; S2-C4-C5-N6 67°; C4-C5-N6-H17 -77°; S2-C4-C7-C8 96°; C4-C7-C8-N9 -83°; hydrogen bond N9-H···O3 1.93 Å, 6.7

C[S@](=O)[C@H](CN)C[C@H]1CO1:

1: C1-S2-C4-C5 -79°; S2-C4-C5-N6 -70°; C4-C5-N6-H17 51°; S2-C4-C7-C8 -179°; C4-C7-C8-C9 -149°, 0.0
2: C1-S2-C4-C5 -145°; S2-C4-C5-N6 66°; C4-C5-N6-H17 -61°; S2-C4-C7-C8 -63°; C4-C7-C8-C9 -127°, 2.2
3: C1-S2-C4-C5 -85°; S2-C4-C5-N6 74°; C4-C5-N6-H17 -170°; S2-C4-C7-C8 -163°; C4-C7-C8-C9 -149°, 2.5
4: C1-S2-C4-C5 -96°; S2-C4-C5-N6 63°; C4-C5-N6-H17 75°; S2-C4-C7-C8 -84°; C4-C7-C8-C9 -138°, 3.1
5: C1-S2-C4-C5 -144°; S2-C4-C5-N6 -70°; C4-C5-N6-H17 58°; S2-C4-C7-C8 -63°; C4-C7-C8-C9 -127°, 4.2

C[S@](=O)[C@H](CN)C[C@@H]1CO1:

1: C1-S2-C4-C5 -157°; S2-C4-C5-N6 175°; C4-C5-N6-H17 81°; S2-C4-C7-C8 78°; C4-C7-C8-C9 152°; hydrogen bond N6-H···O10 2.18 Å, 0.0
2: C1-S2-C4-C5 -56°; S2-C4-C5-N6 -41°; C4-C5-N6-H17 -75°; S2-C4-C7-C8 66°; C4-C7-C8-C9 147°; hydrogen bond N6-H···O10 2.11 Å, 0.8
3: C1-S2-C4-C5 -165°; S2-C4-C5-N6 177°; C4-C5-N6-H17 -76°; S2-C4-C7-C8 -128°; C4-C7-C8-C9 140°, 4.5
4: C1-S2-C4-C5 -161°; S2-C4-C5-N6 68°; C4-C5-N6-H17 -70°; S2-C4-C7-C8 -160°; C4-C7-C8-C9 141°, 4.8
5: C1-S2-C4-C5 -177°; S2-C4-C5-N6 -73°; C4-C5-N6-H17 -70°; S2-C4-C7-C8 176°; C4-C7-C8-C9 138°; hydrogen bond N6-H···O3 2.29 Å, 4.9

C[S@](=O)[C@@H](CN)CCCO:

1: C1-S2-C4-C5 -89°; S2-C4-C5-N6 66°; C4-C5-N6-H17 146°; S2-C4-C7-C8 55°; C4-C7-C8-C9 65°; hydrogen bond O10-H···O3 1.90 Å, 0.0
2: C1-S2-C4-C5 157°; S2-C4-C5-N6 70°; C4-C5-N6-H17 -74°; S2-C4-C7-C8 -178°; C4-C7-C8-C9 -175°, 7.2
3: C1-S2-C4-C5 -61°; S2-C4-C5-N6 -169°; C4-C5-N6-H17 158°; S2-C4-C7-C8 115°; C4-C7-C8-C9 70°; hydrogen bond O10-H···N6 1.94 Å, 7.2
4: C1-S2-C4-C5 167°; S2-C4-C5-N6 66°; C4-C5-N6-H17 170°; S2-C4-C7-C8 116°; C4-C7-C8-C9 -169°, 7.5